# Calculated enthalpies of isomers of C10H12OS (gas phase, 298.15 K, machine-learned potential, ±0.9 kJ/mol)

{"isomer": "C[S@](=O)[C@@H]1C[C@H]1c1ccccc1", "delta_h_relative_to_the_lowest_isomer_listed_kj_per_mol": 0.0}
{"isomer": "C[S@](=O)[C@H]1C[C@@H]1c1ccccc1", "delta_h_relative_to_the_lowest_isomer_listed_kj_per_mol": 0.6}
{"isomer": "C[S@](=O)[C@@H]1C[C@@H]1c1ccccc1", "delta_h_relative_to_the_lowest_isomer_listed_kj_per_mol": 6.5}
{"isomer": "C[S@](=O)[C@H]1C[C@H]1c1ccccc1", "delta_h_relative_to_the_lowest_isomer_listed_kj_per_mol": 8.8}